Geometry and vibrations, calculated (gas phase, Å, at the energy minimum)

CO[C@](O)(Cc1ccc([N+](=O)[O-])cc1)[S@@](C)=O, C10H13NO5S

30
CO[C@](O)(Cc1ccc([N+](=O)[O-])cc1)[S@@](C)=O
H -0.0521 1.8303 1.0925
C 0.9831 -1.4119 3.0332
H 2.7363 2.1580 -1.5118
C -0.7979 0.1591 -0.0088
C -0.0678 0.7453 1.1742
H -1.3341 -2.7219 -1.7463
H -0.0581 -1.8466 0.1995
O -2.8630 -2.5400 -3.5729
C -2.2118 -0.8246 -2.1787
H 1.0072 1.8387 -1.2244
O 1.4667 -1.0804 1.7362
O -3.6306 -0.5540 -3.9738
O 3.8025 0.5392 0.5349
H 2.0126 2.6316 0.0477
O 1.9685 1.1063 2.3035
C -1.6243 0.9963 -0.7639
N -2.9588 -1.3465 -3.3300
H 2.9304 1.0281 2.1198
C 1.3627 0.2764 1.3923
C 1.9901 1.9055 -0.7625
H -0.1073 -1.3661 3.0732
H 1.3010 -2.4328 3.2163
S 2.4804 0.3033 -0.1210
H -2.9770 1.1541 -2.4413
C -1.4041 -1.6857 -1.4556
H 1.4062 -0.7525 3.7875
H -1.7099 2.0411 -0.4952
C -0.6986 -1.1880 -0.3668
C -2.3382 0.5159 -1.8517
H -0.6141 0.5218 2.0942

Harmonic vibrations (cm^-1): 22, 30, 54, 55, 81, 104, 114, 162, 192, 225, 241, 255, 275, 288, 315, 323, 343, 356, 389, 418, 435, 478, 495, 528, 608, 642, 649, 670, 705, 706, 726, 759, 829, 846, 856, 872, 881, 951, 966, 985, 1005, 1014, 1037, 1057, 1096, 1114, 1126, 1136, 1172, 1183, 1203, 1221, 1226, 1253, 1320, 1330, 1343, 1371, 1386, 1442, 1458, 1460, 1470, 1472, 1484, 1512, 1519, 1536, 1585, 1650, 1653, 3028, 3046, 3046, 3112, 3116, 3157, 3158, 3162, 3180, 3219, 3234, 3234, 3461
Zero-point energy: 144.1 kcal/mol
Entropy at 298.15 K (vibrations below 60 cm^-1 counted as 60): 552.2 J/(mol K)
Rotational constants (GHz): 0.889, 0.214, 0.202

CO[C@](O)(Cc1ccccc1)C(C)(C)C, C13H20O2

35
CO[C@](O)(Cc1ccccc1)C(C)(C)C
H 2.3558 0.5023 -0.9096
H 1.0707 3.5047 3.1255
H 1.9180 -1.1518 1.7047
H -3.5526 -0.4460 -1.8168
C 1.7348 -0.1348 2.0222
H 2.6564 -1.0709 -1.6642
C -0.5596 -0.3012 0.9822
H -0.9317 0.2971 -3.1711
H -1.9116 -1.1439 -3.4588
C -1.4789 -0.8060 -1.3783
O 0.8632 -0.9477 -0.7870
H -1.5429 0.0994 1.2240
H -2.0835 -2.3758 0.0126
C 1.9054 -0.3034 -1.4935
H -3.1412 -0.1051 -0.1439
H -2.4201 -2.7154 -1.6790
H -0.7629 -2.8325 -1.0753
C 0.4938 0.4470 1.7497
C -1.0996 -0.7322 -2.8585
C 2.4937 1.8981 3.0770
H 3.6778 0.1166 2.8879
H -0.2024 -1.3150 -3.0615
C -1.6924 -2.2707 -0.9994
C -0.3306 -0.1980 -0.5362
C 0.2713 1.7636 2.1579
H -2.6521 1.0211 -1.4173
O -0.2013 1.1391 -0.9281
H -0.6920 2.2213 1.9681
C 1.2637 2.4874 2.8154
H -0.5399 -1.3551 1.2516
C -2.7796 -0.0306 -1.1691
H 3.2646 2.4542 3.5912
H 1.5742 0.0981 -2.4502
H 0.3070 1.6030 -0.2539
C 2.7244 0.5829 2.6817

Harmonic vibrations (cm^-1): 31, 63, 70, 81, 110, 187, 193, 216, 251, 258, 264, 290, 298, 322, 340, 342, 362, 404, 413, 421, 458, 489, 499, 530, 590, 621, 629, 714, 727, 788, 816, 850, 865, 894, 937, 953, 956, 964, 991, 1007, 1009, 1014, 1020, 1041, 1051, 1072, 1103, 1116, 1173, 1181, 1189, 1200, 1213, 1235, 1239, 1264, 1270, 1291, 1320, 1338, 1364, 1395, 1398, 1406, 1429, 1478, 1482, 1487, 1490, 1499, 1501, 1504, 1512, 1513, 1520, 1532, 1536, 1630, 1652, 3022, 3035, 3036, 3041, 3074, 3094, 3102, 3107, 3112, 3126, 3129, 3131, 3133, 3134, 3166, 3181, 3191, 3200, 3208, 3765
Zero-point energy: 192.8 kcal/mol
Entropy at 298.15 K (vibrations below 60 cm^-1 counted as 60): 516.0 J/(mol K)
Rotational constants (GHz): 1.244, 0.378, 0.350